Relaxed molecules, computed positions (Å). Atoms in the order of the SMILES, hydrogens last

O1: at (0.121, 2.137, 1.140)
C2: at (0.436, 1.485, 0.184)
N3: at (1.609, 1.388, -0.528)
C4: at (1.128, 0.421, -1.470)
Br5: at (2.077, -1.284, -1.437)
C6: at (-0.251, 0.468, -0.749)
C7: at (-0.805, -0.770, -0.116)
C8: at (-1.642, -0.635, 1.128)
C9: at (-0.277, -1.259, 1.201)
H10: at (2.506, 1.833, -0.425)
H11: at (1.153, 0.724, -2.510)
H12: at (-0.997, 0.958, -1.377)
H13: at (-1.109, -1.532, -0.820)
H14: at (-2.504, -1.278, 1.222)
H15: at (-1.749, 0.355, 1.544)
H16: at (-0.204, -2.326, 1.338)
H17: at (0.505, -0.685, 1.676)

Bonds of each atom but hydrogen, with their lengths:
O1: C2 1.199
C2: O1 1.199, N3 1.376, C6 1.542
N3: C2 1.376, C4 1.433, H10 1.007
C4: N3 1.433, Br5 1.952, C6 1.557, H11 1.084
Br5: C4 1.952
C6: C2 1.542, C4 1.557, C7 1.497, H12 1.091
C7: C6 1.497, C8 1.505, C9 1.501, H13 1.081
C8: C7 1.505, C9 1.503, H14 1.080, H15 1.079
C9: C7 1.501, C8 1.503, H16 1.078, H17 1.080

Double bond: O1=C2

SMILES: O=C1N[C@@H](Br)[C@H]1C1CC1

---

C1: at (2.385, 3.163, 1.035)
O2: at (1.190, 2.631, 0.496)
C3: at (0.575, 1.721, 1.360)
O4: at (1.345, 0.577, 1.597)
C5: at (1.562, -0.208, 0.421)
C6: at (0.292, -0.779, -0.142)
C7: at (-0.166, -0.418, -1.404)
C8: at (-1.349, -0.938, -1.918)
C9: at (-2.108, -1.834, -1.166)
N10: at (-3.329, -2.313, -1.647)
C11: at (-1.660, -2.191, 0.108)
C12: at (-0.476, -1.672, 0.608)
H13: at (3.143, 2.390, 1.162)
H14: at (2.196, 3.631, 2.006)
H15: at (2.742, 3.913, 0.336)
H16: at (-0.376, 1.467, 0.891)
H17: at (0.419, 2.166, 2.346)
H18: at (2.067, 0.392, -0.338)
H19: at (2.236, -0.999, 0.745)
H20: at (0.406, 0.285, -1.996)
H21: at (-1.690, -0.642, -2.902)
H22: at (-3.612, -3.194, -1.252)
H23: at (-3.404, -2.321, -2.650)
H24: at (-2.246, -2.877, 0.707)
H25: at (-0.144, -1.953, 1.598)

Bonds of each atom but hydrogen, with their lengths:
C1: O2 1.415, H13 1.090, H14 1.094, H15 1.086
O2: C1 1.415, C3 1.397
C3: O2 1.397, O4 1.399, H16 1.090, H17 1.093
O4: C3 1.399, C5 1.430
C5: O4 1.430, C6 1.502, H18 1.091, H19 1.089
C6: C5 1.502, C7 1.390, C12 1.396
C7: C6 1.390, C8 1.391, H20 1.083
C8: C7 1.391, C9 1.394, H21 1.083
C9: C8 1.394, N10 1.397, C11 1.397
N10: C9 1.397, H22 1.006, H23 1.006
C11: C9 1.397, C12 1.386, H24 1.083
C12: C6 1.396, C11 1.386, H25 1.081

Aromatic bonds: C6:C7, C6:C12, C7:C8, C8:C9, C9:C11, C11:C12

SMILES: COCOCc1ccc(N)cc1

---

C1: at (-2.822, 0.748, -2.320)
C2: at (-1.929, 0.290, -1.229)
C3: at (-0.607, 0.449, -0.978)
C4: at (-0.407, -0.252, 0.247)
C5: at (0.829, -0.415, 0.992)
C6: at (2.063, 0.092, 0.672)
C7: at (3.059, -0.253, 1.621)
C8: at (2.558, -1.014, 2.639)
S9: at (0.884, -1.315, 2.455)
N10: at (-1.525, -0.783, 0.684)
O11: at (-2.496, -0.440, -0.251)
H12: at (-3.616, 1.378, -1.925)
H13: at (-3.282, -0.103, -2.819)
H14: at (-2.250, 1.316, -3.048)
H15: at (0.114, 0.978, -1.572)
H16: at (2.245, 0.689, -0.209)
H17: at (4.093, 0.047, 1.553)
H18: at (3.085, -1.413, 3.489)

Bonds of each atom but hydrogen, with their lengths:
C1: C2 1.482, H12 1.088, H13 1.088, H14 1.086
C2: C1 1.482, C3 1.355, O11 1.346
C3: C2 1.355, C4 1.425, H15 1.074
C4: C3 1.425, C5 1.452, N10 1.313
C5: C4 1.452, C6 1.372, S9 1.719
C6: C5 1.372, C7 1.418, H16 1.080
C7: C6 1.418, C8 1.366, H17 1.079
C8: C7 1.366, S9 1.711, H18 1.077
S9: C5 1.719, C8 1.711
N10: C4 1.313, O11 1.391
O11: C2 1.346, N10 1.391

Aromatic bonds: C2:C3, C2:O11, C3:C4, C4:N10, C5:C6, C5:S9, C6:C7, C7:C8, C8:S9, N10:O11

SMILES: Cc1cc(-c2cccs2)no1

---

O1: at (3.726, -1.112, 2.554)
C2: at (2.597, -1.317, 2.209)
O3: at (2.109, -2.549, 2.062)
C4: at (1.631, -0.160, 1.978)
C5: at (0.473, -0.427, 1.056)
O6: at (-0.046, -1.515, 0.905)
O7: at (0.060, 0.673, 0.442)
C8: at (-1.070, 0.501, -0.431)
C9: at (-1.460, 1.765, -1.190)
C10: at (-1.775, 0.849, -2.399)
C11: at (-0.855, -0.222, -1.764)
H12: at (1.204, -2.487, 1.699)
H13: at (2.197, 0.705, 1.648)
H14: at (1.205, 0.089, 2.954)
H15: at (-1.889, 0.070, 0.140)
H16: at (-2.250, 2.387, -0.779)
H17: at (-0.575, 2.368, -1.382)
H18: at (-2.816, 0.533, -2.402)
H19: at (-1.508, 1.215, -3.385)
H20: at (0.175, -0.097, -2.096)
H21: at (-1.137, -1.268, -1.819)

Bonds of each atom but hydrogen, with their lengths:
O1: C2 1.198
C2: O1 1.198, O3 1.333, C4 1.525
O3: C2 1.333, H12 0.977
C4: C2 1.525, C5 1.504, H13 1.085, H14 1.094
C5: C4 1.504, O6 1.215, O7 1.326
O6: C5 1.215
O7: C5 1.326, C8 1.438
C8: O7 1.438, C9 1.525, C11 1.532, H15 1.087
C9: C8 1.525, C10 1.549, H16 1.086, H17 1.088
C10: C9 1.549, C11 1.548, H18 1.088, H19 1.085
C11: C8 1.532, C10 1.548, H20 1.089, H21 1.085

Double bonds: O1=C2, C5=O6

SMILES: O=C(O)CC(=O)OC1CCC1